Conformers, calculated (isolated molecules, atoms numbered as in the SMILES, hydrogens last, from a machine-learned potential, ±0.4 kJ/mol)

**C#C[C@](O)(C(C)C)[C@H](C)n1cc([C@@H](C)CS)nn1**

conformer: shape | ΔE (kJ/mol)
1: C2-C3-O4-H20 78°; C2-C3-C5-C6 62°; C2-C3-C8-C9 68°; C3-C8-N10-C11 108°; C11-C12-C13-C14 -6°; hydrogen bond O4-H···N18 1.98 Å | 0.00
2: C2-C3-O4-H20 168°; C2-C3-C5-C6 61°; C2-C3-C8-C9 -65°; C3-C8-N10-C11 -118°; C11-C12-C13-C14 -86°; hydrogen bond O4-H···N18 2.03 Å | 3.65
3: C2-C3-O4-H20 -55°; C2-C3-C5-C6 62°; C2-C3-C8-C9 -63°; C3-C8-N10-C11 68°; C11-C12-C13-C14 -8° | 3.68
4: C2-C3-O4-H20 168°; C2-C3-C5-C6 -63°; C2-C3-C8-C9 -65°; C3-C8-N10-C11 -122°; C11-C12-C13-C14 -6°; hydrogen bond O4-H···N18 2.03 Å | 6.60
5: C2-C3-O4-H20 168°; C2-C3-C5-C6 60°; C2-C3-C8-C9 -65°; C3-C8-N10-C11 -125°; C11-C12-C13-C14 113°; hydrogen bond O4-H···N18 2.02 Å | 7.74

**C#C[C@](O)(C(C)C)[C@@H](C)n1cc([C@H](C)CS)nn1**

1: C2-C3-O4-H20 70°; C2-C3-C5-C6 -66°; C2-C3-C8-C9 -177°; C3-C8-N10-C11 118°; C11-C12-C13-C14 4°; hydrogen bond O4-H···N18 1.99 Å | 0.00
2: C2-C3-O4-H20 -30°; C2-C3-C5-C6 -66°; C2-C3-C8-C9 -173°; C3-C8-N10-C11 -63°; C11-C12-C13-C14 -129° | 3.11
3: C2-C3-O4-H20 70°; C2-C3-C5-C6 -66°; C2-C3-C8-C9 -176°; C3-C8-N10-C11 111°; C11-C12-C13-C14 109°; hydrogen bond O4-H···N18 2.02 Å | 3.13
4: C2-C3-O4-H20 -52°; C2-C3-C5-C6 -178°; C2-C3-C8-C9 -55°; C3-C8-N10-C11 -73°; C11-C12-C13-C14 5° | 6.57
5: C2-C3-O4-H20 32°; C2-C3-C5-C6 -179°; C2-C3-C8-C9 -57°; C3-C8-N10-C11 -70°; C11-C12-C13-C14 -120° | 13.65

**C=C/C=C(/C(=C)C)C(=O)CC=C**

1: C1-C2-C3-C4 178°; C3-C4-C5-C6 -173°; C3-C4-C8-O9 67°; C4-C8-C10-C11 -145°; C8-C10-C11-C12 128° | 0.00
2: C1-C2-C3-C4 178°; C3-C4-C5-C6 -176°; C3-C4-C8-O9 95°; C4-C8-C10-C11 176°; C8-C10-C11-C12 -128° | 1.56
3: C1-C2-C3-C4 179°; C3-C4-C5-C6 -177°; C3-C4-C8-O9 102°; C4-C8-C10-C11 169°; C8-C10-C11-C12 -128° | 1.61
4: C1-C2-C3-C4 177°; C3-C4-C5-C6 -165°; C3-C4-C8-O9 68°; C4-C8-C10-C11 42°; C8-C10-C11-C12 -119° | 3.51
5: C1-C2-C3-C4 -178°; C3-C4-C5-C6 172°; C3-C4-C8-O9 -102°; C4-C8-C10-C11 54°; C8-C10-C11-C12 -112° | 4.20